## Conformers (calculated, gas phase, atoms numbered as in the SMILES, hydrogens last, ±0.4 kJ/mol)

### N#Cc1ccc2cc(C#C[C@H]3CCC[C@H](CO)[C@@H]3C#N)ncc2c1

conformer	shape	ΔE (kJ/mol)
1	C14-C15-C16-O17 60°; C15-C16-O17-H38 173°; C10 on C11 equatorial; C16 on C15 axial; C19 on C18 equatorial	0.00
2	C14-C15-C16-O17 -66°; C15-C16-O17-H38 -169°; C10 on C11 equatorial; C16 on C15 axial; C19 on C18 equatorial	1.65
3	C14-C15-C16-O17 150°; C15-C16-O17-H38 70°; C10 on C11 equatorial; C16 on C15 axial; C19 on C18 equatorial	1.89
4	C14-C15-C16-O17 57°; C15-C16-O17-H38 171°; C10 on C11 equatorial; C16 on C15 axial; C19 on C18 equatorial	2.52
5	C14-C15-C16-O17 -64°; C15-C16-O17-H38 -169°; C10 on C11 equatorial; C16 on C15 axial; C19 on C18 equatorial	4.87

### N#Cc1ccc2cc(C#C[C@H]3CCC[C@@H](CO)[C@H]3C#N)ncc2c1

conformer	shape	ΔE (kJ/mol)
1	C14-C15-C16-O17 -177°; C15-C16-O17-H38 -172°; C10 on C11 equatorial; C16 on C15 equatorial; C19 on C18 axial	0.00
2	C14-C15-C16-O17 -179°; C15-C16-O17-H38 74°; C10 on C11 equatorial; C16 on C15 equatorial; C19 on C18 axial	4.05
3	C14-C15-C16-O17 46°; C15-C16-O17-H38 67°; C10 on C11 equatorial; C16 on C15 equatorial; C19 on C18 axial	6.20
4	C14-C15-C16-O17 -64°; C15-C16-O17-H38 80°; C10 on C11 equatorial; C16 on C15 equatorial; C19 on C18 axial	7.05
5	C14-C15-C16-O17 72°; C15-C16-O17-H38 -58°; C10 on C11 equatorial; C16 on C15 equatorial; C19 on C18 axial	14.24

### CN/C(=C/c1cscn1)CCNc1ccc(N(C)N)c(C(N)=O)c1

conformer	shape	ΔE (kJ/mol)
1	C1-N2-C3-C4 6°; C3-C4-C5-C6 154°; N2-C3-C10-C11 -70°; C3-C10-C11-N12 -62°; C10-C11-N12-C13 -175°; hydrogen bond N12-H···N9 2.09 Å	0.00
2	C1-N2-C3-C4 140°; C3-C4-C5-C6 -168°; N2-C3-C10-C11 -61°; C3-C10-C11-N12 -56°; C10-C11-N12-C13 -60°	7.02
3	C1-N2-C3-C4 11°; C3-C4-C5-C6 -33°; N2-C3-C10-C11 -70°; C3-C10-C11-N12 -57°; C10-C11-N12-C13 176°	7.42
4	C1-N2-C3-C4 11°; C3-C4-C5-C6 -23°; N2-C3-C10-C11 -84°; C3-C10-C11-N12 62°; C10-C11-N12-C13 -173°	10.48
5	C1-N2-C3-C4 9°; C3-C4-C5-C6 -169°; N2-C3-C10-C11 -17°; C3-C10-C11-N12 73°; C10-C11-N12-C13 176°	22.48

### FC(F)(F)[C@H]1CO[C@H]2C[C@@H](SC3CCSCC3)SC[C@H]12

conformer	shape	ΔE (kJ/mol)
1	F1-C2-C5-C6 -57°; C9-C10-S11-C12 -165°; C10-S11-C12-C13 -155°; O7 on C8 equatorial; S11 on C10 equatorial; C5 on C20 equatorial; S11 on C12 axial	0.00
2	F1-C2-C5-C6 -57°; C9-C10-S11-C12 61°; C10-S11-C12-C13 128°; O7 on C8 equatorial; S11 on C10 equatorial; C5 on C20 equatorial; S11 on C12 axial	1.13
3	F1-C2-C5-C6 -59°; C9-C10-S11-C12 -141°; C10-S11-C12-C13 -65°; O7 on C8 equatorial; S11 on C10 equatorial; C5 on C20 equatorial; S11 on C12 axial	1.53
4	F1-C2-C5-C6 -178°; C9-C10-S11-C12 41°; C10-S11-C12-C13 -170°; O7 on C8 equatorial; S11 on C10 equatorial; C5 on C20 equatorial; S11 on C12 axial	3.79

### CS(=O)(=O)c1nccnc1S(=O)(=O)Nc1cnns1

conformer	shape	ΔE (kJ/mol)
1	C1-S2-C5-N6 -97°; N9-C10-S11-O12 7°; C10-S11-N14-C15 67°; S11-N14-C15-C16 -142°; hydrogen bond N14-H···O4 1.90 Å	0.00
2	C1-S2-C5-N6 -97°; N9-C10-S11-O12 8°; C10-S11-N14-C15 60°; S11-N14-C15-C16 50°; hydrogen bond N14-H···O4 1.91 Å	2.65
3	C1-S2-C5-N6 -21°; N9-C10-S11-O12 -5°; C10-S11-N14-C15 -65°; S11-N14-C15-C16 145°; hydrogen bond N14-H···O3 1.93 Å	3.26
4	C1-S2-C5-N6 -20°; N9-C10-S11-O12 -5°; C10-S11-N14-C15 -57°; S11-N14-C15-C16 -47°; hydrogen bond N14-H···O3 1.93 Å	5.37

### CC(C)(c1ncc(NS(=O)(=O)c2ccccn2)o1)C(F)F

conformer	shape	ΔE (kJ/mol)
1	C1-C2-C4-N5 43°; C6-C7-N8-S9 95°; C7-N8-S9-O10 -50°; N8-S9-C12-C13 -119°; C1-C2-C19-F20 64°	0.00
2	C1-C2-C4-N5 -115°; C6-C7-N8-S9 -89°; C7-N8-S9-O10 -176°; N8-S9-C12-C13 116°; C1-C2-C19-F20 -180°	0.13
3	C1-C2-C4-N5 -42°; C6-C7-N8-S9 96°; C7-N8-S9-O10 180°; N8-S9-C12-C13 -125°; C1-C2-C19-F20 179°	2.52
4	C1-C2-C4-N5 -6°; C6-C7-N8-S9 -94°; C7-N8-S9-O10 -178°; N8-S9-C12-C13 125°; C1-C2-C19-F20 59°	3.25
5	C1-C2-C4-N5 -114°; C6-C7-N8-S9 -68°; C7-N8-S9-O10 -179°; N8-S9-C12-C13 -122°; C1-C2-C19-F20 60°	7.10